Conformers of CSc1cocc1C(C)=O (calculated, isolated molecules, atoms numbered as in the SMILES, hydrogens last, ±0.1 kcal/mol)

conformer  shape                               relative energy (kcal/mol)
1          C1-S2-C3-C4 119°; C6-C7-C8-C9 8°    0.00
2          C1-S2-C3-C4 0°; C6-C7-C8-C9 176°    0.43
3          C1-S2-C3-C4 100°; C6-C7-C8-C9 172°  1.08